Vibrations of CCCC(=O)/N=C/[C@@H]1CO1, C7H11NO2 (computed, gas phase, harmonic)

Frequencies (harmonic, cm-1): 31, 46, 97, 122, 124, 158, 203, 281, 296, 351, 394, 421, 536, 603, 653, 776, 849, 865, 890, 898, 929, 933, 1004, 1070, 1096, 1103, 1113, 1160, 1166, 1178, 1216, 1252, 1260, 1307, 1334, 1379, 1405, 1418, 1439, 1458, 1492, 1508, 1518, 1527, 1708, 1768, 3037, 3038, 3052, 3066, 3076, 3094, 3115, 3116, 3127, 3179, 3216
Zero-point energy: 457 kJ/mol
Entropy at 298.15 K (vibrations below 60 cm^-1 counted as 60): 432.9 J/(mol K)
Rotational constants (GHz): 3.677, 0.505, 0.500